Computed reaction enthalpies from bond strengths (gas phase, 298.15 K, bond dissociation enthalpies in kJ/mol, machine-learned potential, ±2 kJ/mol)

CC(=S)CO + BrBr → CC(=S)Br + OCBr: ΔH -32.1 kJ/mol
  broken: C-C in CC(=S)CO 333.5, Br-Br in BrBr 192.5
  formed: C-Br in CC(=S)Br 270.6, C-Br in OCBr 287.5

CC(=S)C[Si](C)(C)C + CCl → CC(C)=S + C[Si](C)(C)CCl: ΔH 9.7 kJ/mol
  broken: C-C in CC(=S)C[Si](C)(C)C 357.4, C-Cl in CCl 349.7
  formed: C-C in CC(C)=S 355.0, C-Cl in C[Si](C)(C)CCl 342.4

CC(=S)S + C → CC(C)=S + S: ΔH 12.4 kJ/mol
  broken: C-S in CC(=S)S 309.9, C-H in C 438.0
  formed: C-C in CC(C)=S 355.0, S-H in S 380.5

CC(C)(C)C(=S)CCN + C → CC(=S)C(C)(C)C + CCN: ΔH 14.7 kJ/mol
  broken: C-C in CC(C)(C)C(=S)CCN 348.1, C-H in C 438.0
  formed: C-C in CC(=S)C(C)(C)C 345.7, C-H in CCN 425.7